**Isomers of C10H12N2O3 (computed, gas phase, 298.15 K, machine-learned potential, ±0.03 eV)**

isomer: enthalpy above the lowest of these (eV)
- CC(=O)Nc1cccc(CC[N+](=O)[O-])c1: 2.709
- CC(=O)O/C(Cc1ccc(N)cc1)=N\O: 1.832
- COc1ccc(NC(=O)N[C@@H]2CO2)cc1: 1.825
- CO/C(Cc1ccncc1)=N/CC(=O)O: 0.936
- CN(Cc1ccncc1)C(=O)CC(=O)O: 0.171
- NC(=O)COC(=O)[C@@H](N)c1ccccc1: 0.000